## Calculated conformers of O[C@@H](CCF)[C@@H](O)C1CCC1 (isolated molecules, atoms numbered as in the SMILES, hydrogens last, from a machine-learned potential, ±0.4 kJ/mol)

conformer: shape | ΔE (kJ/mol)
1: H12-O1-C2-C3 42°; O1-C2-C3-C4 -71°; C2-C3-C4-F5 61°; O1-C2-C6-O7 -60°; C2-C6-O7-H19 51° | 0.00
2: H12-O1-C2-C3 50°; O1-C2-C3-C4 -73°; C2-C3-C4-F5 60°; O1-C2-C6-O7 51°; C2-C6-O7-H19 -43°; hydrogen bond O7-H···O1 2.08 Å | 0.31
3: H12-O1-C2-C3 -169°; O1-C2-C3-C4 63°; C2-C3-C4-F5 76°; O1-C2-C6-O7 56°; C2-C6-O7-H19 -164°; hydrogen bond O1-H···O7 2.14 Å | 1.46
4: H12-O1-C2-C3 50°; O1-C2-C3-C4 -73°; C2-C3-C4-F5 59°; O1-C2-C6-O7 51°; C2-C6-O7-H19 -43°; hydrogen bond O7-H···O1 2.08 Å | 2.54
5: H12-O1-C2-C3 -77°; O1-C2-C3-C4 -58°; C2-C3-C4-F5 -178°; O1-C2-C6-O7 -57°; C2-C6-O7-H19 167°; hydrogen bond O1-H···O7 2.21 Å | 4.55